Calculated bond dissociation enthalpy by substituent (gas phase, 298.15 K, machine-learned potential, ±0.02 eV):

| substituent | molecule | product | bond dissociation enthalpy (eV) |
| --- | --- | --- | --- |
| 2-furyl | C=CC(NC(C)=O)OC(=O)Cc1ccco1 | C=[C]C(NC(C)=O)OC(=O)Cc1ccco1 + [H] | 4.746 |
| propynyl | C=CC(NC(C)=O)OC(=O)CC#CC | C=[C]C(NC(C)=O)OC(=O)CC#CC + [H] | 4.767 |
| 4-methylphenyl | C=CC(NC(C)=O)OC(=O)Cc1ccc(C)cc1 | C=[C]C(NC(C)=O)OC(=O)Cc1ccc(C)cc1 + [H] | 4.772 |
| trifluoromethoxy | C=CC(NC(C)=O)OC(=O)COC(F)(F)F | C=[C]C(NC(C)=O)OC(=O)COC(F)(F)F + [H] | 4.780 |
| H | C=CC(NC(C)=O)OC(C)=O | C=[C]C(NC(C)=O)OC(C)=O + [H] | 4.784 |
| carboxy | C=CC(NC(C)=O)OC(=O)CC(=O)O | C=[C]C(NC(C)=O)OC(=O)CC(=O)O + [H] | 4.797 |